Calculated tautomeric equilibria (gas phase, 298.15 K, ±0.4 to 1 kcal/mol)

tautomer A                                tautomer B                             ΔH (A to B) (kcal/mol)  ΔG (A to B) (kcal/mol)  B at equilibrium (%)
COC(=O)c1cccc(C(=O)OC=C(O)O)c1            COC(=O)c1cccc(C(=O)OCC(=O)O)c1         -24.4                   -24.6                   >99
C#CCN(C)C(O)=CC(C)(C)C                    C#CCN(C)C(=O)CC(C)(C)C                 -24.2                   -24.3                   >99
N#CC(N)C(O)=NCCl                          N#CC(N)C(=O)NCCl                       -14.4                   -14.7                   >99
N#CC(=N)C(O)NCCl                          N#CC(N)C(=O)NCCl                       -19.0                   -19.4                   >99
N#CC(N)=C(O)NCCl                          N#CC(N)C(=O)NCCl                       -10.8                   -11.5                   >99
C=C(O)Oc1cccc(OCN)c1                      CC(=O)Oc1cccc(OCN)c1                   -24.8                   -25.3                   >99
CC(O)=NC1(OC(=O)c2ccccc2)CCc2ncnnc2N1     CC(=O)NC1(OC(=O)c2ccccc2)CCc2ncnnc2N1  -13.2                   -13.7                   >99
C=C(O)NC1(OC(=O)c2ccccc2)CCC2=NC=NNC2=N1  CC(=O)NC1(OC(=O)c2ccccc2)CCc2ncnnc2N1  -28.4                   -29.4                   >99
CC(=O)NC1(OC(=O)c2ccccc2)CCC2=NC=NNC2=N1  CC(=O)NC1(OC(=O)c2ccccc2)CCc2ncnnc2N1  -8.1                    -7.8                    >99
CC(O)=NC1(OC(=O)c2ccccc2)CCC2=NC=NNC2=N1  CC(=O)NC1(OC(=O)c2ccccc2)CCc2ncnnc2N1  -17.2                   -17.8                   >99
OC1=C(C2CC2)CC(c2ccccc2)CC1               O=C1CCC(c2ccccc2)CC1C1CC1              -7.1                    -7.4                    >99
OC1=CCC(c2ccccc2)CC1C1CC1                 O=C1CCC(c2ccccc2)CC1C1CC1              -9.4                    -9.7                    >99
CC(O)=NC1CCC(=O)C(=CO)C1                  CC(=O)NC1CCC(=O)C(C=O)C1               -10.4                   -10.7                   >99
C=C(O)NC1CCC(=O)C(=CO)C1                  CC(=O)NC1CCC(=O)C(C=O)C1               -22.6                   -23.6                   >99
C=C(O)NC1CCC(O)=C(C=O)C1                  CC(=O)NC1CCC(=O)C(C=O)C1               -22.4                   -23.7                   >99
CC(O)=NC1CC=C(O)C(C=O)C1                  CC(=O)NC1CCC(=O)C(C=O)C1               -20.2                   -21.5                   >99